## Molecules in contact, calculated (isolated molecules, best geometry found, against the relaxed molecules far apart, ±0.1 kcal/mol)

pair: energy gained on contact (kcal/mol)
C[P@@H]CO with methanol, CO: 7.6
C=C(C)CCN with chloromethane, CCl: 3.5
[SiH3]n1cccc1 with ethylene, C=C: 3.3

17
C[P@@H]CO and CO, energy gained on contact 7.6 kcal/mol
C -0.276 2.018 1.711
P 0.270 1.475 0.044
C -1.346 0.868 -0.638
O -1.682 -0.381 -0.068
H -0.595 1.132 2.259
H 0.554 2.474 2.247
H -1.106 2.720 1.662
H 0.286 2.727 -0.609
H -1.268 0.814 -1.728
H -2.150 1.559 -0.388
H -1.011 -1.015 -0.359
C 1.471 -2.757 -0.674
O 0.709 -1.600 -0.987
H 0.898 -3.616 -1.011
H 2.430 -2.751 -1.191
H 1.641 -2.848 0.399
H 1.175 -0.818 -0.669

22
C=C(C)CCN and CCl, energy gained on contact 3.5 kcal/mol
C 1.436 -2.794 -0.630
C 1.236 -1.474 -0.609
C 2.295 -0.516 -0.150
C -0.076 -0.871 -1.028
C -0.913 -0.395 0.162
N -2.152 0.291 -0.192
H 2.372 -3.227 -0.305
H 0.667 -3.471 -0.976
H 3.201 -1.039 0.148
H 1.951 0.083 0.694
H 2.544 0.185 -0.949
H 0.108 -0.012 -1.681
H -0.654 -1.599 -1.600
H -0.321 0.284 0.775
H -1.163 -1.252 0.789
H -1.943 1.061 -0.817
H -2.764 -0.335 -0.701
C -1.255 3.000 1.543
Cl -0.243 3.169 0.082
H -1.880 2.123 1.412
H -0.595 2.891 2.395
H -1.854 3.898 1.638

19
[SiH3]n1cccc1 and C=C, energy gained on contact 3.3 kcal/mol
Si -1.043 1.326 1.407
N -0.698 0.818 -0.226
C -1.481 -0.014 -1.002
C -0.892 -0.169 -2.228
C 0.307 0.598 -2.216
C 0.397 1.187 -0.983
H -1.922 2.508 1.412
H -1.718 0.212 2.090
H 0.241 1.664 2.039
H -2.388 -0.439 -0.606
H -1.270 -0.768 -3.038
H 1.019 0.701 -3.016
H 1.151 1.837 -0.573
C 1.777 -1.251 1.582
C 0.988 -1.903 0.731
H 2.289 -0.345 1.289
H 1.938 -1.604 2.591
H 0.481 -2.812 1.024
H 0.826 -1.547 -0.277